## Reaction enthalpies from bond strengths, computed (isolated molecules, 298.15 K, bond dissociation enthalpies in kJ/mol, from a machine-learned potential, ±1.8 kJ/mol)

CCN(C)C + S -> CCN(C)CS + [H][H]
Broken: C-H in CCN(C)C 386.1, S-H in S 380.5
Formed: C-S in CCN(C)CS 287.6, H-H in [H][H] 435.4
ΔH = 766.6 - 723.0 = 43.6 kJ/mol